**Bonds broken and formed (computed, gas phase, 298.15 K, bond dissociation enthalpies in kcal/mol, machine-learned potential, ±0.5 kcal/mol)**

NC(F)c1[nH]nnc1Cl + hydrogen sulfide (S) -> NC(F)S + Clc1c[nH]nn1
Broken: C-C in NC(F)c1[nH]nnc1Cl 113.1, S-H in hydrogen sulfide (S) 90.9
Formed: C-S in NC(F)S 73.9, C-H in Clc1c[nH]nn1 122.8
ΔH = 204.0 - 196.7 = 7.3 kcal/mol